**Geometry (computed, isolated molecules, Å, at the energy minimum)**

CCc1cncc(N(C)C)c1, C9H14N2

25
CCc1cncc(N(C)C)c1
H -2.1719 -1.2541 -1.0685
C 1.5305 1.3172 1.1841
H -2.1068 -3.4117 1.1823
H 2.1636 2.1591 1.4376
H -0.8619 -2.8814 2.2986
H 1.8989 1.4164 -2.1182
C 1.1823 1.0736 -0.1398
H 0.8529 3.6610 -2.4122
C 0.3734 -0.0243 -0.4104
C 0.3429 -0.4883 1.9297
C 0.5231 2.9971 -1.6143
C -1.5479 -2.5452 1.5243
H 2.5103 2.5399 -0.9199
C -1.4865 -2.0902 -0.8815
H 0.0301 -1.0671 2.7863
H -0.7592 -2.1251 -1.6905
C 1.6184 2.0000 -1.2396
H -2.0527 -3.0168 -0.9089
H -0.3730 2.4769 -1.9518
H 0.0916 -0.2253 -1.4344
C -0.0573 -0.8546 0.6306
H -2.2481 -1.8283 1.9691
N 1.1171 0.5584 2.2004
H 0.2497 3.6051 -0.7528
N -0.8196 -1.9924 0.3997

Rotational constants (GHz): 1.910, 0.732, 0.562

O=C[C@H]1CN[C@H]2CCCC[C@H]2N[C@H]1NO, C10H19N3O2

34
O=C[C@H]1CN[C@H]2CCCC[C@H]2N[C@H]1NO
O -1.6426 1.1517 3.1092
C 0.6316 -0.7704 -1.1406
H 2.0926 0.1696 -2.3976
H 3.3625 -1.3897 -0.9183
H -3.3855 0.5255 -0.3762
H -1.0259 2.4139 -0.6619
H -2.4273 1.0836 3.6565
H 1.6012 1.1115 -0.9975
H -1.7500 2.2663 1.5299
H -2.4631 -0.2998 -2.3871
N -2.1973 1.3947 1.8017
H 1.2376 -1.4982 2.1729
H 1.7550 -2.4141 0.7696
C -1.9633 1.9553 -1.0156
H -0.3349 -0.3789 -2.8895
C 1.5044 -1.4084 1.1173
H -0.4819 -1.7150 0.4287
C 2.7198 -0.5076 0.9321
H -2.0124 -1.4603 -1.1436
C 1.8649 0.1060 -1.3312
H 3.5612 -0.9058 1.5006
O -2.6678 2.5183 -1.8195
C 3.0672 -0.4031 -0.5475
H -2.1135 -0.5941 1.3113
H 3.9200 0.2597 -0.6967
C -2.2991 0.5838 -0.4637
C -1.7047 0.3493 0.9212
H 0.8613 -1.7875 -1.4957
N -0.2471 0.3176 0.9069
C -1.8350 -0.4406 -1.5084
C 0.2796 -0.9269 0.3410
N -0.4618 -0.1768 -1.9098
H 0.0455 0.3809 1.8755
H 2.5087 0.4897 1.3260

Rotational constants (GHz): 0.815, 0.492, 0.363

O=C[C@H]1CN[C@H]2CCCC[C@@H]2N[C@@H]1NO, C10H19N3O2

34
O=C[C@H]1CN[C@H]2CCCC[C@@H]2N[C@@H]1NO
C 2.9053 1.3061 -1.1812
H 3.1368 -0.1421 0.9327
H 1.9202 -1.3713 0.6379
H -2.0737 -1.9123 0.4632
H 0.4942 1.0311 -1.7513
C -3.1126 -0.1704 1.2067
H -0.0415 -1.1767 1.6382
C 2.2115 -0.0193 -1.0038
O 2.0402 0.1967 -3.6936
C -0.1669 -0.1376 1.3130
N 0.9342 -0.4860 -3.0821
H -1.1365 1.6353 2.0316
H -2.2303 -1.0619 2.9504
C -2.3706 -0.0603 2.5335
H -2.7842 -0.9105 -0.7975
N 1.1678 0.4409 1.2722
C -2.2585 -0.8774 0.1607
H 1.2562 -1.4501 -3.0380
O 2.3548 2.3674 -0.9894
H -2.9656 0.5013 3.2546
C 2.1429 -0.3132 0.5097
H -3.3608 0.8322 0.8473
N -0.1416 -0.8636 -1.0594
C -0.9177 -0.1784 -0.0198
H 2.8348 -0.7948 -1.4575
H -0.7920 -1.1415 -1.7879
H 3.9776 1.2749 -1.4382
C 0.8419 -0.0063 -1.7011
C -1.0066 0.5956 2.3515
H -0.4536 0.6176 3.2902
H 1.6163 0.6985 -4.3929
H -1.1102 0.8656 -0.3212
H -4.0559 -0.7014 1.3401
H 1.1439 1.4117 0.9814

Rotational constants (GHz): 1.090, 0.398, 0.329

C1CC[C@]23NCC[C@H]2CS[C@H]3C1, C10H17NS

29
C1CC[C@]23NCC[C@H]2CS[C@H]3C1
N 0.3427 1.3145 0.1412
H -0.7106 -0.8991 -2.1057
H -0.4275 1.6632 -3.0280
H -0.4190 -2.3521 2.2630
C 0.9373 -1.0992 0.2423
H -2.1467 -0.6231 2.5228
H 1.6048 -0.0754 2.0074
H 0.5174 2.9114 -1.2200
H 0.5167 -2.0790 -0.0014
C 1.3394 -0.1784 -2.1991
H 1.7358 0.7982 -2.4740
C -0.0838 -0.0556 -0.1859
H 1.9600 -1.8017 2.0100
H -1.7770 -1.3285 0.1744
C -0.7319 1.2947 -2.0493
H -1.0630 2.7703 -0.4732
S 2.3742 -0.8321 -0.8348
C -0.1233 -0.0659 -1.7179
H -1.8198 1.2324 -2.0467
C -1.4073 -0.3557 0.5127
H 0.0462 -1.2476 3.5438
C -0.2358 2.1968 -0.8911
C -0.1061 -1.3234 2.4664
H -0.9463 0.6510 2.3411
C -1.2098 -0.3604 2.0293
C 1.2125 -1.0564 1.7347
H 1.3536 1.3425 0.0667
H -2.1554 0.3904 0.2354
H 1.4227 -0.8319 -3.0640

Rotational constants (GHz): 1.175, 0.894, 0.614

C1CC[C@]23NCC[C@H]2CS[C@@H]3C1, C10H17NS

29
C1CC[C@]23NCC[C@H]2CS[C@@H]3C1
H -0.4189 1.6242 0.8874
H 1.8945 -1.5716 1.3646
C -1.3524 -0.1309 -1.0268
C 0.3122 1.1000 0.2709
H -2.5096 1.4501 -0.1172
C -2.5120 0.3601 -0.1559
H -1.5991 -1.1024 -1.4644
C 2.1265 -1.2311 0.3525
C 0.8655 -1.2567 -0.5020
H 2.0281 2.1562 1.0245
H 1.4534 0.8389 2.0344
H -2.9456 -1.0101 1.5124
H -0.4148 0.2977 -2.9361
C -0.2240 -0.3181 -0.0024
C 2.6847 0.1850 0.4072
H -3.4787 0.0501 -0.5479
H 0.4474 -2.2660 -0.5618
C -0.8865 0.8310 -2.1127
H 2.8652 -1.9192 -0.0611
H -2.2840 0.5346 2.0110
H -0.9404 -1.8250 1.1405
S 0.3605 1.9330 -1.3482
H -1.7024 1.4298 -2.5126
C -2.2272 -0.2369 1.2443
C 1.6514 1.1321 0.9999
H 2.9503 0.5105 -0.6015
N -0.8673 -0.8183 1.2148
H 1.1290 -0.9625 -1.5216
H 3.5942 0.2155 1.0080

Rotational constants (GHz): 1.162, 0.877, 0.667